Bonds broken and formed, calculated (isolated molecules, 298.15 K, bond dissociation enthalpies in kcal/mol, machine-learned potential, ±0.5 kcal/mol):

O=P(O)(O)OCC=CCS + CCl → CCOP(=O)(O)O + SCC=CCl; broken C-C in O=P(O)(O)OCC=CCS 103.9, C-Cl in CCl 83.6; formed C-C in CCOP(=O)(O)O 91.5, C-Cl in SCC=CCl 95.4; ΔH 187.5 - 186.9 = 0.6 kcal/mol

C=CCOC=COC(C)=O + ClCl → C=CC(Cl)OC=COC(C)=O + Cl; broken C-H in C=CCOC=COC(C)=O 83.0, Cl-Cl in ClCl 57.8; formed C-Cl in C=CC(Cl)OC=COC(C)=O 68.7, H-Cl in Cl 103.0; ΔH 140.8 - 171.7 = -30.9 kcal/mol